One bond to hydrogen stretched or pressed: calculated positions (Å) and forces (eV/Å, ±0.009); atoms in the order of the SMILES, hydrogens last

molecule,bond,relaxed length (Å),length (Å),"force on H, away from its neighbour (eV/Å)",energy above the relaxed shape (eV)
COc1ccc(/C(=C/NC(C)=O)C2CC2)cc1,C11–H27,1.09,1.00,3.75,0.15

COc1ccc(/C(=C/NC(C)=O)C2CC2)cc1

{"atoms": ["C", "O", "C", "C", "C", "C", "C", "C", "N", "C", "C", "O", "C", "C", "C", "C", "C", "H", "H", "H", "H", "H", "H", "H", "H", "H", "H", "H", "H", "H", "H", "H", "H", "H"],
 "positions": [[-1.44, -5.41, -1.18], [-2.28, -4.31, -0.9], [-1.67, -3.12, -0.67], [-2.51, -2.04, -0.38], [-1.98, -0.79, -0.13], [-0.6, -0.56, -0.16], [-0.05, 0.78, 0.09], [1.08, 1.18, -0.51], [1.65, 2.44, -0.31], [2.79, 2.84, -0.96], [3.28, 4.22, -0.6], [3.37, 2.13, -1.76], [-0.8, 1.72, 0.99], [-1.28, 1.24, 2.33], [-0.14, 2.21, 2.26], [0.23, -1.65, -0.43], [-0.29, -2.92, -0.69], [-2.1, -6.27, -1.31], [-0.75, -5.61, -0.35], [-0.87, -5.25, -2.1], [-3.58, -2.21, -0.37], [-2.65, 0.03, 0.09], [1.62, 0.57, -1.22], [1.22, 3.05, 0.36], [2.68, 4.7, 0.17], [4.31, 4.15, -0.28], [3.25, 4.78, -1.43], [-1.44, 2.43, 0.49], [-2.23, 1.6, 2.68], [-1.05, 0.22, 2.59], [-0.33, 3.23, 2.57], [0.85, 1.84, 2.49], [1.3, -1.53, -0.42], [0.39, -3.73, -0.89]],
 "forces": [[0.0, 0.03, -0.02], [0.0, -0.02, 0.0], [0.01, 0.01, 0.0], [-0.04, -0.02, -0.01], [0.01, -0.01, 0.0], [0.02, -0.01, 0.0], [-0.03, -0.01, 0.01], [0.03, 0.02, -0.02], [-0.01, -0.06, -0.04], [0.0, -0.02, 0.08], [0.11, -2.01, 2.92], [0.0, 0.01, -0.01], [-0.01, 0.01, 0.01], [0.01, 0.0, -0.01], [0.0, 0.0, -0.01], [0.0, 0.01, 0.0], [-0.01, 0.02, 0.0], [0.0, 0.0, -0.01], [0.0, -0.01, 0.01], [-0.01, 0.0, 0.02], [0.03, 0.0, 0.0], [0.0, 0.0, 0.0], [0.0, 0.0, 0.0], [-0.01, 0.03, 0.03], [0.01, -0.04, 0.05], [-0.02, -0.04, 0.06], [-0.09, 2.12, -3.09], [0.0, -0.01, 0.0], [0.0, 0.0, 0.0], [0.0, 0.0, 0.0], [0.0, 0.0, 0.0], [-0.01, 0.0, 0.0], [0.0, 0.0, 0.0], [0.01, -0.02, -0.01]]}